Geometry of O/N=C/c1n[nH]c2ccc3c(c12)CCSCC3, C12H13N3OS, calculated (gas phase, Å, at the energy minimum)

Rotational constants (GHz): 0.551, 0.376, 0.231

30
O/N=C/c1n[nH]c2ccc3c(c12)CCSCC3 C12H13N3OS
N 2.18 -2.30 -0.72
C -0.63 2.73 0.18
C 0.00 0.29 0.40
C -2.61 -0.25 1.45
C -2.22 1.02 1.09
C 1.39 -2.93 0.07
H -2.54 -3.11 1.86
H -3.58 -0.44 1.87
H 0.27 3.09 0.68
C -0.94 1.30 0.57
H 2.49 0.74 -1.92
H 2.04 -0.23 0.15
H -1.20 2.31 -1.87
C 0.18 -2.36 0.62
H 1.58 -3.97 0.31
H -2.91 1.84 1.22
N -1.77 -2.60 1.48
H 0.81 0.27 -2.13
N -0.67 -3.26 1.11
C 1.40 0.61 -0.07
H -0.68 3.97 -1.59
H 3.74 -2.58 -1.70
O 3.23 -3.15 -1.11
C -0.40 -1.03 0.69
H 1.77 1.47 0.49
C 1.48 0.92 -1.56
S 1.18 2.65 -2.00
C -0.48 2.93 -1.33
C -1.68 -1.26 1.24
H -1.45 3.36 0.52